**Bond strengths, computed (isolated molecules, 298.15 K, ±0.4 kcal/mol)**

N=C(CN)CO

bond	radicals formed	bond dissociation enthalpy (kcal/mol)
C-N	[CH2]C(=N)CO + amino radical, [NH2]	78.2
C-H	N=C([CH]O)CN + hydrogen atom, [H]	81.2
C-H	N=C([CH]N)CO + hydrogen atom, [H]	81.9
C-C	N=[C]CO + [CH2]N	84.9
C-O	[CH2]C(=N)CN + hydroxyl radical, [OH]	88.0
C-C	N=[C]CN + [CH2]O	88.2
N-H	[N]=C(CN)CO + hydrogen atom, [H]	95.4
N-H	[NH]CC(=N)CO + hydrogen atom, [H]	100.4
O-H	N=C(CN)C[O] + hydrogen atom, [H]	108.6

N=C(CO)CC(N)=O

bond	radicals formed	bond dissociation enthalpy (kcal/mol)
C-C	[CH2]C(=N)CO + N[C]=O	78.6
C-H	N=C([CH]O)CC(N)=O + hydrogen atom, [H]	80.2
C-O	[CH2]C(=N)CC(N)=O + hydroxyl radical, [OH]	85.8
C-C	N=[C]CC(N)=O + [CH2]O	86.5
C-C	N=[C]CO + [CH2]C(N)=O	87.6
C-H	N=C([CH]C(N)=O)CO + hydrogen atom, [H]	89.2
N-H	[N]=C(CO)CC(N)=O + hydrogen atom, [H]	91.1
C-N	N=C(CO)C[C]=O + amino radical, [NH2]	100.4
O-H	N=C(C[O])CC(N)=O + hydrogen atom, [H]	106.2
N-H	[NH]C(=O)CC(=N)CO + hydrogen atom, [H]	114.6

N=C(CO)CCCl

bond	radicals formed	bond dissociation enthalpy (kcal/mol)
C-C	[CH2]C(=N)CO + [CH2]Cl	78.4
C-H	N=C([CH]O)CCCl + hydrogen atom, [H]	79.6
C-Cl	[CH2]CC(=N)CO + chlorine atom, [Cl]	83.9
C-O	[CH2]C(=N)CCCl + hydroxyl radical, [OH]	85.7
C-C	N=[C]CCCl + [CH2]O	87.2
C-C	N=[C]CO + [CH2]CCl	89.0
C-H	N=C([CH]CCl)CO + hydrogen atom, [H]	90.9
N-H	[N]=C(CO)CCCl + hydrogen atom, [H]	93.0
C-H	N=C(CO)C[CH]Cl + hydrogen atom, [H]	97.4
O-H	N=C(C[O])CCCl + hydrogen atom, [H]	106.0

N=C(N)CC(F)(F)F

bond	radicals formed	bond dissociation enthalpy (kcal/mol)
C-C	N=[C]N + [CH2]C(F)(F)F	90.8
C-C	[CH2]C(=N)N + F[C](F)F	92.4
N-H	[N]=C(N)CC(F)(F)F + hydrogen atom, [H]	96.6
C-H	N=C(N)[CH]C(F)(F)F + hydrogen atom, [H]	96.6
C-N	N=[C]CC(F)(F)F + amino radical, [NH2]	97.4
N-H	[NH]C(=N)CC(F)(F)F + hydrogen atom, [H]	101.3
C-F	N=C(N)C[C](F)F + fluorine atom, [F]	126.8

N=C(N)CC(F)F

bond	radicals formed	bond dissociation enthalpy (kcal/mol)
C-C	[CH2]C(=N)N + F[CH]F	88.3
C-C	N=[C]N + [CH2]C(F)F	91.3
C-H	N=C(N)[CH]C(F)F + hydrogen atom, [H]	95.4
N-H	[N]=C(N)CC(F)F + hydrogen atom, [H]	96.1
C-N	N=[C]CC(F)F + amino radical, [NH2]	97.6
N-H	[NH]C(=N)CC(F)F + hydrogen atom, [H]	101.1
C-H	N=C(N)C[C](F)F + hydrogen atom, [H]	101.8
C-F	N=C(N)C[CH]F + fluorine atom, [F]	120.6

N=C(N)CC1CO1

bond	radicals formed	bond dissociation enthalpy (kcal/mol)
C-C	N=[C]N + [CH2]C1CO1	88.8
C-C	[CH2]C(=N)N + [CH]1CO1	90.7
C-H	N=C(N)[CH]C1CO1 + hydrogen atom, [H]	91.7
N-H	[N]=C(N)CC1CO1 + hydrogen atom, [H]	95.8
C-N	N=[C]CC1CO1 + amino radical, [NH2]	98.3
N-H	[NH]C(=N)CC1CO1 + hydrogen atom, [H]	101.5
C-H	N=C(N)C[C]1CO1 + hydrogen atom, [H]	102.4
C-H	N=C(N)CC1[CH]O1 + hydrogen atom, [H]	104.5

N=C(N)CC=O

bond	radicals formed	bond dissociation enthalpy (kcal/mol)
C-C	[CH2]C(=N)N + formyl radical, [CH]=O	76.4
C-C	N=[C]N + [CH2]C=O	82.4
C-H	N=C(N)[CH]C=O + hydrogen atom, [H]	86.1
C-H	N=C(N)C[C]=O + hydrogen atom, [H]	89.4
N-H	[N]=C(N)CC=O + hydrogen atom, [H]	95.8
C-N	N=[C]CC=O + amino radical, [NH2]	97.4
N-H	[NH]C(=N)CC=O + hydrogen atom, [H]	101.5

N=C(N)CO

bond	radicals formed	bond dissociation enthalpy (kcal/mol)
C-H	N=C(N)[CH]O + hydrogen atom, [H]	84.4
C-C	N=[C]N + [CH2]O	88.3
C-O	[CH2]C(=N)N + hydroxyl radical, [OH]	89.0
C-N	N=[C]CO + amino radical, [NH2]	98.5
N-H	[N]=C(N)CO + hydrogen atom, [H]	98.6
N-H	[NH]C(=N)CO + hydrogen atom, [H]	101.6
O-H	N=C(N)C[O] + hydrogen atom, [H]	106.0